Conformers of c1c(CN[C@@H]2CCN2)nnc2c1CCNC2, calculated (isolated molecules, atoms numbered as in the SMILES, hydrogens last, ±0.4 kJ/mol)

conformer: shape | ΔE (kJ/mol)
1: C1-C2-C3-N4 55°; C2-C3-N4-C5 71°; C3-N4-C5-C6 171° | 0.0
2: C1-C2-C3-N4 -115°; C2-C3-N4-C5 60°; C3-N4-C5-C6 -79° | 6.9
3: C1-C2-C3-N4 50°; C2-C3-N4-C5 -177°; C3-N4-C5-C6 -68° | 7.1
4: C1-C2-C3-N4 75°; C2-C3-N4-C5 -173°; C3-N4-C5-C6 68° | 9.7
5: C1-C2-C3-N4 74°; C2-C3-N4-C5 -175°; C3-N4-C5-C6 67° | 11.3